Conformers (calculated, isolated molecules, atoms numbered as in the SMILES, hydrogens last, machine-learned potential, ±0.004 eV)

CC(=O)NCC(=O)/N=C\C(=O)O

| conformer | shape | relative energy (eV) |
| --- | --- | --- |
| 1 | C1-C2-N4-C5 -180°; C2-N4-C5-C6 74°; N4-C5-C6-O7 175°; C5-C6-N8-C9 -115°; N8-C9-C10-O11 -128°; hydrogen bond O12-H···O3 1.70 Å | 0.000 |
| 2 | C1-C2-N4-C5 177°; C2-N4-C5-C6 -175°; N4-C5-C6-O7 3°; C5-C6-N8-C9 99°; N8-C9-C10-O11 -12° | 0.021 |
| 3 | C1-C2-N4-C5 -178°; C2-N4-C5-C6 172°; N4-C5-C6-O7 3°; C5-C6-N8-C9 102°; N8-C9-C10-O11 165° | 0.066 |
| 4 | C1-C2-N4-C5 -175°; C2-N4-C5-C6 165°; N4-C5-C6-O7 5°; C5-C6-N8-C9 103°; N8-C9-C10-O11 162° | 0.077 |

CC(=O)NCC(=O)/N=C/C(C)(C)C

| conformer | shape | relative energy (eV) |
| --- | --- | --- |
| 1 | C1-C2-N4-C5 -178°; C2-N4-C5-C6 170°; N4-C5-C6-O7 4°; C5-C6-N8-C9 133°; N8-C9-C10-C11 -123° | 0.000 |
| 2 | C1-C2-N4-C5 170°; C2-N4-C5-C6 -60°; N4-C5-C6-O7 -33°; C5-C6-N8-C9 -114°; N8-C9-C10-C11 121° | 0.012 |
| 3 | C1-C2-N4-C5 172°; C2-N4-C5-C6 -59°; N4-C5-C6-O7 -38°; C5-C6-N8-C9 -111°; N8-C9-C10-C11 2° | 0.013 |
| 4 | C1-C2-N4-C5 -179°; C2-N4-C5-C6 62°; N4-C5-C6-O7 -159°; C5-C6-N8-C9 -119°; N8-C9-C10-C11 -121° | 0.021 |
| 5 | C1-C2-N4-C5 176°; C2-N4-C5-C6 -63°; N4-C5-C6-O7 163°; C5-C6-N8-C9 120°; N8-C9-C10-C11 -120° | 0.023 |

CC(=O)NCC(=O)/N=C\C(C)(C)C

| conformer | shape | relative energy (eV) |
| --- | --- | --- |
| 1 | C1-C2-N4-C5 -172°; C2-N4-C5-C6 83°; N4-C5-C6-O7 167°; C5-C6-N8-C9 -109°; N8-C9-C10-C11 5° | 0.000 |
| 2 | C1-C2-N4-C5 170°; C2-N4-C5-C6 -116°; N4-C5-C6-O7 -20°; C5-C6-N8-C9 -108°; N8-C9-C10-C11 -90° | 0.006 |
| 3 | C1-C2-N4-C5 179°; C2-N4-C5-C6 -165°; N4-C5-C6-O7 -9°; C5-C6-N8-C9 -110°; N8-C9-C10-C11 155° | 0.009 |
| 4 | C1-C2-N4-C5 179°; C2-N4-C5-C6 168°; N4-C5-C6-O7 8°; C5-C6-N8-C9 111°; N8-C9-C10-C11 -36° | 0.011 |